## Conformers, computed (gas phase, atoms numbered as in the SMILES, hydrogens last, machine-learned potential, ±0.4 kJ/mol)

### CP(C)/C=C/[C@H](O)CF

conformer	shape	energy above the lowest (kJ/mol)
1	C1-P2-C4-C5 -130°; C4-C5-C6-O7 4°; C5-C6-O7-H19 -174°; C5-C6-C8-F9 -178°	0.00
2	C1-P2-C4-C5 -130°; C4-C5-C6-O7 -136°; C5-C6-O7-H19 -170°; C5-C6-C8-F9 176°	2.77
3	C1-P2-C4-C5 -128°; C4-C5-C6-O7 -3°; C5-C6-O7-H19 -69°; C5-C6-C8-F9 66°	3.79
4	C1-P2-C4-C5 -71°; C4-C5-C6-O7 -128°; C5-C6-O7-H19 -169°; C5-C6-C8-F9 176°	8.83

### CP(C)/C=C/[C@H](O)c1ccc([N+](=O)[O-])cc1

conformer	shape	energy above the lowest (kJ/mol)
1	C1-P2-C4-C5 126°; C4-C5-C6-O7 -121°; C5-C6-O7-H26 51°; C5-C6-C8-C9 -66°; C10-C11-N12-O13 -179°	0.00
2	C1-P2-C4-C5 133°; C4-C5-C6-O7 4°; C5-C6-O7-H26 -178°; C5-C6-C8-C9 74°; C10-C11-N12-O13 0°	1.86
3	C1-P2-C4-C5 132°; C4-C5-C6-O7 117°; C5-C6-O7-H26 -37°; C5-C6-C8-C9 -72°; C10-C11-N12-O13 179°	4.97

### CS(=O)(=O)[C@H](O)/C=C/B(O)O

conformer	shape	energy above the lowest (kJ/mol)
1	C1-S2-C5-O6 72°; S2-C5-O6-H16 49°; S2-C5-C7-C8 -74°; C7-C8-B9-O10 0°; C8-B9-O10-H19 180°; hydrogen bond O6-H···O3 2.30 Å	0.00
2	C1-S2-C5-O6 -65°; S2-C5-O6-H16 -59°; S2-C5-C7-C8 125°; C7-C8-B9-O10 16°; C8-B9-O10-H19 5°	1.83
3	C1-S2-C5-O6 -64°; S2-C5-O6-H16 -56°; S2-C5-C7-C8 125°; C7-C8-B9-O10 -2°; C8-B9-O10-H19 179°	2.18

### CS(=O)(=O)[C@H](O)/C=C\B(O)O

conformer	shape	energy above the lowest (kJ/mol)
1	C1-S2-C5-O6 72°; S2-C5-O6-H16 52°; S2-C5-C7-C8 -91°; C7-C8-B9-O10 -139°; C8-B9-O10-H19 -179°; hydrogen bond O11-H···O3 1.83 Å	0.00
2	C1-S2-C5-O6 -60°; S2-C5-O6-H16 -63°; S2-C5-C7-C8 -97°; C7-C8-B9-O10 -132°; C8-B9-O10-H19 2°; hydrogen bond O11-H···O4 1.87 Å	13.88
3	C1-S2-C5-O6 68°; S2-C5-O6-H16 53°; S2-C5-C7-C8 -75°; C7-C8-B9-O10 145°; C8-B9-O10-H19 -178°	23.52
4	C1-S2-C5-O6 -65°; S2-C5-O6-H16 -55°; S2-C5-C7-C8 -82°; C7-C8-B9-O10 -26°; C8-B9-O10-H19 178°	28.49

### CS(=O)(=O)[C@H](O)/C=C\C(F)(F)F

conformer	shape	energy above the lowest (kJ/mol)
1	C1-S2-C5-O6 68°; S2-C5-O6-H17 51°; S2-C5-C7-C8 -86°; C7-C8-C9-F10 111°	0.00
2	C1-S2-C5-O6 -67°; S2-C5-O6-H17 -50°; S2-C5-C7-C8 -91°; C7-C8-C9-F10 -123°	0.46
3	C1-S2-C5-O6 -164°; S2-C5-O6-H17 47°; S2-C5-C7-C8 -101°; C7-C8-C9-F10 -123°; hydrogen bond O6-H···O3 2.26 Å	1.85
4	C1-S2-C5-O6 -161°; S2-C5-O6-H17 46°; S2-C5-C7-C8 -109°; C7-C8-C9-F10 150°; hydrogen bond O6-H···O4 2.22 Å	2.15

### CS(=O)(=O)[C@H](O)/C=C/[C@@H]1CO1

conformer	shape	energy above the lowest (kJ/mol)
1	C1-S2-C5-O6 67°; S2-C5-O6-H16 50°; S2-C5-C7-C8 119°; C7-C8-C9-C10 -154°	0.00
2	C1-S2-C5-O6 69°; S2-C5-O6-H16 50°; S2-C5-C7-C8 123°; C7-C8-C9-C10 73°	2.97
3	C1-S2-C5-O6 -66°; S2-C5-O6-H16 -54°; S2-C5-C7-C8 122°; C7-C8-C9-C10 67°	6.42
4	C1-S2-C5-O6 -161°; S2-C5-O6-H16 45°; S2-C5-C7-C8 111°; C7-C8-C9-C10 70°; hydrogen bond O6-H···O4 2.23 Å	15.17